Proton affinities of O=C(O)C=Cc1ccc(F)cc1 (computed, isolated molecules, 298.15 K, ±2 kJ/mol)

ion formed	atom	proton affinity (kJ/mol)
OC(=[OH+])C=Cc1ccc(F)cc1	O	846